# Conformers (calculated, isolated molecules, atoms numbered as in the SMILES, hydrogens last, ±0.1 kcal/mol)

## FC(F)(F)O/C=C/c1ccccc1COCOc1ccno1

conformer,shape,ΔE (kcal/mol)
1,F1-C2-O5-C6 61°; C2-O5-C6-C7 -163°; C6-C7-C8-C9 34°; C12-C13-C14-O15 109°; C13-C14-O15-C16 -178°,0.00
2,F1-C2-O5-C6 180°; C2-O5-C6-C7 -158°; C6-C7-C8-C9 42°; C12-C13-C14-O15 -65°; C13-C14-O15-C16 -99°,0.95
3,F1-C2-O5-C6 179°; C2-O5-C6-C7 -172°; C6-C7-C8-C9 33°; C12-C13-C14-O15 116°; C13-C14-O15-C16 -68°,1.24
4,F1-C2-O5-C6 60°; C2-O5-C6-C7 -162°; C6-C7-C8-C9 33°; C12-C13-C14-O15 110°; C13-C14-O15-C16 -55°,1.48
5,F1-C2-O5-C6 180°; C2-O5-C6-C7 172°; C6-C7-C8-C9 -36°; C12-C13-C14-O15 -109°; C13-C14-O15-C16 -173°,1.92

## FC(F)(F)O/C=C\c1ccccc1COCOc1ccno1

conformer,shape,ΔE (kcal/mol)
1,F1-C2-O5-C6 60°; C2-O5-C6-C7 168°; C6-C7-C8-C9 31°; C12-C13-C14-O15 119°; C13-C14-O15-C16 -85°,0.00
2,F1-C2-O5-C6 179°; C2-O5-C6-C7 -168°; C6-C7-C8-C9 -96°; C12-C13-C14-O15 109°; C13-C14-O15-C16 -59°,1.13
3,F1-C2-O5-C6 60°; C2-O5-C6-C7 -170°; C6-C7-C8-C9 -130°; C12-C13-C14-O15 -36°; C13-C14-O15-C16 178°,1.48
4,F1-C2-O5-C6 60°; C2-O5-C6-C7 166°; C6-C7-C8-C9 42°; C12-C13-C14-O15 60°; C13-C14-O15-C16 90°,1.72

## FC(F)(F)O/C=C/c1cnn[nH]1

conformer,shape,ΔE (kcal/mol)
1,F1-C2-O5-C6 -180°; C2-O5-C6-C7 180°; C6-C7-C8-C9 1°,0.00
2,F1-C2-O5-C6 180°; C2-O5-C6-C7 1°; C6-C7-C8-C9 0°,1.31

## FC(F)(F)O/C=C/c1nnoc1Br

conformer,shape,ΔE (kcal/mol)
1,F1-C2-O5-C6 60°; C2-O5-C6-C7 -180°; C6-C7-C8-N9 0°,0.00
2,F1-C2-O5-C6 60°; C2-O5-C6-C7 1°; C6-C7-C8-N9 0°,1.18
3,F1-C2-O5-C6 -60°; C2-O5-C6-C7 172°; C6-C7-C8-N9 176°,1.28
4,F1-C2-O5-C6 -61°; C2-O5-C6-C7 2°; C6-C7-C8-N9 -174°,2.89